**Isomers (calculated, isolated molecules, 298.15 K)**

C11H18O2 (±0.2 kcal/mol)

isomer: relative enthalpy (kcal/mol)
C=CC[C@H]1COC(=O)[C@@H]1C(C)(C)C: 0.0
C=CC[C@H]1COC(=O)[C@H]1C(C)(C)C: 2.6

C15H23N5O2S (±0.3 kcal/mol)

O=C(N[C@@H]1C[C@@H](NC[C@]23COCC[C@@H]2CCN3)C1)c1cnns1: 6.0
O=C(N[C@@H]1C[C@H](NC[C@]23COCC[C@@H]2CCN3)C1)c1cnns1: 6.2
O=C(N[C@@H]1C[C@H](NC[C@]23COCC[C@H]2CCN3)C1)c1cnns1: 0.0
O=C(N[C@@H]1C[C@@H](NC[C@]23COCC[C@H]2CCN3)C1)c1cnns1: 2.0

C19H23N3O (±1 kcal/mol)

C#C[C@H](Oc1cccnc1N)[C@H]1CC[C@H]2C[C@@H](C)CN(C#C)[C@@H]21: 109.4
CC(C)(CC(=O)N[C@H]1CCc2cnccc2C1)c1ccccn1: 0.0
Cc1ccc(CNc2ccccn2)c(C(=O)NC2CCCC2)c1: 4.7
O=C(N[C@H]1CC[C@@H]2CCCC[C@H]2C1)c1ccc2ccnnc2c1: 15.3
c1cc(/N=N/C2CCCCCC2)c2c3c(ncc2c1)CCOC3: 53.5
c1cnc2c3c(ccc2c1)CCN3C[C@H]1CN[C@@H]2OCC[C@@H]2C1: 28.2

C9H12O4 (±0.2 kcal/mol)

C=C[C@H](OC/C=C\[C@@H]1CO1)C(=O)O: 1.3
C=C[C@H](OC/C=C\[C@H]1CO1)C(=O)O: 2.0
C=C[C@H](OC/C=C/[C@@H]1CO1)C(=O)O: 0.0
C=C[C@H](OC/C=C/[C@H]1CO1)C(=O)O: 0.0

C17H20F2O (±0.3 kcal/mol)

CC(=O)c1cccc(/C=C/C2CCCCC2)c1C(F)F: 0.0
CC(=O)c1cccc(/C=C\C2CCCCC2)c1C(F)F: 2.7

C14H21N3S (±0.8 kcal/mol)

c1cnc(CS[C@]23CCCC[C@@H]2CNCC3)cn1: 0.0
C=C(NC[C@H]1CCN[C@H]2NCC[C@@H]12)c1ccsc1: 16.4

C11H17F (±0.2 kcal/mol)

CC(C)(C)[C@@H]1C=C[C@@H](CF)C=C1: 0.2
CC(C)(C)[C@@H]1C=C[C@H](CF)C=C1: 0.0

C5H9NO (±0.3 kcal/mol)

N=C(CO)C1CC1: 42.0
C=C(C)[C@H]1C[N@]1O: 84.1
NCC#CCCO: 58.4
C=CCC(=O)NC: 19.6
CC(=O)/C=C/CN: 28.1
C=C(C)NC(C)=O: 12.1
C=CC(=O)CCN: 30.0
CCC/N=C/C=O: 34.0
C/N=C(\C)[C@H]1CO1: 54.3
CN(C)/C=C/C=O: 34.7
C#CC[C@H](O)CN: 55.0
C[C@H]1CNC(=O)C1: 0.0